Computed tautomers (isolated molecules, 298.15 K, from a machine-learned potential, ±1.9 kJ/mol)

tautomer A                tautomer B             ΔH (A to B) (kJ/mol)  ΔG (A to B) (kJ/mol)
C=COC(C)C=CC(=C)O         C=COC(C)C=CC(C)=O      -42.6                 -44.7
C1=CNC(=CCCc2ccccc2)C=C1  c1ccc(CCCc2ccccn2)cc1  -81.7                 -81.9
Fc1cnc(F)[nH]1            Fc1c[nH]c(F)n1         -18.4                 -17.9
C=Cc1ncc(C2CC2)[nH]1      C=Cc1nc(C2CC2)c[nH]1   -5.7                  -5.8
CC=C1N=CC(C2CC2)=N1       C=Cc1nc(C2CC2)c[nH]1   -33.3                 -33.4